Isomers, calculated (gas phase, 298.15 K, ±2 kJ/mol)

C10H16O3:

| isomer | ΔH relative to the lowest isomer listed (kJ/mol) |
| --- | --- |
| COC(=O)[C@@H]1CCCC[C@H]1C(C)=O | 0.0 |
| C[C@@H](CC1CCC1)OC(=O)CC=O | 126.5 |
| C=C[C@@H](CO)C[C@H](C=C)C(=O)OC | 171.5 |
| COCCC(=O)C(=O)CC1CCC1 | 218.1 |

C6H14OSi:

| isomer | ΔH relative to the lowest isomer listed (kJ/mol) |
| --- | --- |
| C[C@@H](C=O)[Si](C)(C)C | 0.0 |
| C=C(O)C[Si](C)(C)C | 22.3 |
| CCCO[SiH2]C1CC1 | 82.8 |
| CO[C@@H]1CC[C@@H]([SiH3])C1 | 163.9 |